**Vibrations (calculated, isolated molecules, harmonic)**

**NN[C@@H]1CCNCC[C@H]2CCCC[C@@H]21, C11H23N3**

Vibrational wavenumbers, cm⁻¹: 65, 80, 110, 148, 202, 202, 235, 249, 250, 272, 292, 331, 381, 392, 415, 424, 458, 488, 505, 531, 572, 608, 735, 773, 807, 824, 825, 852, 875, 891, 897, 919, 963, 965, 986, 1009, 1035, 1042, 1062, 1073, 1092, 1093, 1119, 1125, 1136, 1165, 1176, 1188, 1206, 1216, 1235, 1247, 1273, 1281, 1287, 1305, 1324, 1326, 1336, 1349, 1359, 1369, 1376, 1379, 1383, 1388, 1389, 1400, 1422, 1426, 1428, 1486, 1487, 1490, 1491, 1492, 1496, 1500, 1508, 1513, 1517, 1667, 2930, 2998, 3000, 3007, 3007, 3010, 3012, 3016, 3020, 3022, 3027, 3058, 3065, 3067, 3067, 3070, 3073, 3077, 3095, 3445, 3468, 3565, 3579
Zero-point energy: 908 kJ/mol
Entropy at 298.15 K (vibrations below 60 cm^-1 counted as 60): 470.8 J/(mol K)
Rotational constants (GHz): 0.763, 0.636, 0.440

**NN[C@@H]1CCNCC[C@H]2CCCC[C@H]21, C11H23N3**

Vibrational wavenumbers, cm⁻¹: 57, 93, 123, 157, 172, 206, 216, 257, 290, 291, 298, 335, 345, 402, 415, 451, 470, 484, 536, 568, 576, 615, 752, 790, 795, 812, 835, 848, 869, 897, 911, 915, 955, 966, 974, 1004, 1028, 1044, 1054, 1059, 1075, 1095, 1107, 1133, 1144, 1148, 1160, 1176, 1182, 1222, 1232, 1240, 1256, 1280, 1292, 1301, 1308, 1324, 1331, 1336, 1356, 1363, 1367, 1380, 1385, 1386, 1390, 1393, 1408, 1428, 1434, 1482, 1487, 1492, 1494, 1500, 1508, 1510, 1516, 1523, 1531, 1669, 2938, 2971, 2975, 2975, 3016, 3021, 3023, 3029, 3032, 3045, 3063, 3065, 3070, 3071, 3075, 3079, 3083, 3095, 3126, 3454, 3530, 3534, 3580
Zero-point energy: 910 kJ/mol
Entropy at 298.15 K (vibrations below 60 cm^-1 counted as 60): 467.9 J/(mol K)
Rotational constants (GHz): 0.799, 0.659, 0.417